# Geometry (computed, isolated molecules, Å, at the energy minimum)

## CS[C@]1(NC(N)=O)C[C@H](NO)CCC[C@H]2CSCO[C@@H]21, C12H23N3O3S2

Rotational constants (GHz): 0.394, 0.238, 0.192

43
CS[C@]1(NC(N)=O)C[C@H](NO)CCC[C@H]2CSCO[C@@H]21
H 1.533 -0.522 -2.123
N 0.287 -3.056 1.178
H 3.307 0.395 1.226
H 2.427 0.984 2.660
O -1.520 1.989 -0.326
H -1.360 -1.401 -2.238
O 0.621 -0.226 3.425
C -1.158 3.191 -0.961
H 1.695 -0.769 -0.217
H 0.693 -0.228 -3.608
H 1.175 -2.836 -1.310
N -1.428 0.633 3.890
H 3.533 2.063 1.775
H -1.393 1.339 1.597
C -0.407 0.303 3.023
H -0.206 -3.895 0.891
S -1.607 3.160 -2.718
H -1.331 0.192 4.788
C -1.137 1.427 -2.990
C 0.537 -0.377 -2.538
N -0.676 0.642 1.727
C -0.059 0.943 -2.015
C -0.043 -1.986 0.228
H 1.372 -0.980 1.477
H 0.748 1.678 -2.005
O -0.359 -2.756 2.427
C 2.816 1.250 1.683
H -1.402 0.024 -0.632
H -0.457 -3.476 -1.243
H -0.228 -2.252 -3.244
C 0.127 -2.553 -1.177
H -0.095 3.395 -0.845
H -1.730 3.987 -0.495
S 1.513 1.907 0.620
C -0.301 -1.651 -2.337
H -0.765 1.364 -4.011
H -1.086 -1.693 0.389
C -0.690 0.851 -0.622
H -2.027 0.802 -2.913
C 0.237 0.575 0.595
C 0.896 -0.802 0.518
H 0.310 -2.273 2.926
H -2.364 0.640 3.525

## CS[C@]1(NC(N)=O)C[C@@H](NO)CCC[C@H]2CSCO[C@H]21, C12H23N3O3S2

Rotational constants (GHz): 0.347, 0.265, 0.188

43
CS[C@]1(NC(N)=O)C[C@@H](NO)CCC[C@H]2CSCO[C@H]21
C 0.533 -1.120 0.408
C 1.524 -0.377 1.310
H 1.078 2.755 2.564
N -0.905 -1.378 -1.542
C 0.921 0.645 2.278
H -0.312 0.078 -3.638
C 0.023 -2.868 1.875
H 1.111 -1.903 -0.094
H 0.812 1.443 -3.838
C 2.293 -1.459 2.084
O -2.544 2.776 -1.736
C -0.629 2.493 1.340
H -1.866 -1.510 -1.265
S 1.207 -2.421 3.169
C -0.203 -0.380 -0.731
H -0.301 2.413 -0.770
H 0.499 -3.557 1.171
H -0.668 1.649 -2.875
H -0.039 0.277 2.641
H -0.815 -3.359 2.361
H -0.681 3.586 1.373
H 2.256 0.123 0.667
H 2.800 -2.136 1.394
S 1.094 0.462 -1.726
H 1.475 2.264 0.938
H -1.773 0.153 0.634
C -1.056 2.069 -0.057
H 3.044 -1.007 2.731
C -0.434 -2.566 -2.079
N -2.327 2.766 -0.311
C -1.325 0.579 -0.265
C 0.119 0.953 -3.159
N 0.907 -2.643 -2.348
H -2.171 3.746 -0.101
H 1.425 -1.783 -2.452
H 1.149 -3.413 -2.946
H -2.081 0.538 -1.049
O -0.479 -1.752 1.182
C 0.778 2.082 1.760
H -1.356 2.125 2.068
H 1.572 0.666 3.154
H -3.451 2.473 -1.816
O -1.201 -3.484 -2.309

## CS[C@]1(NC[C@H]2CCNCCCO2)CCCOC1, C13H26N2O2S

Rotational constants (GHz): 0.837, 0.189, 0.183

44
CS[C@]1(NC[C@H]2CCNCCCO2)CCCOC1
H 1.285 2.601 2.493
H 3.697 2.088 2.902
H -0.330 -0.960 0.558
C -2.853 -1.729 -3.090
C 3.045 1.341 2.440
H -0.770 1.928 1.416
C -0.870 -0.007 0.518
H 1.770 -0.237 -1.053
H -1.900 -0.190 0.831
C -2.460 -1.022 -1.796
H 2.023 -0.879 1.964
H -3.889 -2.066 -3.030
H 2.476 -1.610 -1.915
H 1.824 -0.256 -2.841
H 0.324 -1.021 4.310
C -1.042 0.456 -3.201
C -2.692 -0.788 -4.270
C 1.691 -0.858 -1.944
H -1.354 0.334 3.180
H -3.168 -0.216 -1.583
H 2.084 0.776 4.291
H 3.573 -0.071 3.947
H -3.396 0.051 -4.180
H -1.744 1.289 -3.067
C -1.081 -0.370 -1.910
C -0.300 0.482 2.929
C 0.462 -0.809 3.247
H 0.016 -1.647 2.709
H -2.483 -1.716 -0.954
S 0.136 -1.765 -1.978
H 2.293 2.809 1.065
C 1.897 2.067 1.762
H 0.030 1.026 -0.953
C 2.654 0.302 3.488
H 3.639 0.848 1.665
H -0.047 0.869 -3.363
H 0.047 1.278 3.590
N -0.860 0.558 -0.824
O 1.095 1.164 1.009
H -2.880 -1.296 -5.213
N 1.891 -0.831 2.964
C -0.237 0.970 1.486
O -1.371 -0.283 -4.350
H -2.227 -2.607 -3.249

## CS[C@]1(NC[C@@H]2CCNCCCO2)CCCOC1, C13H26N2O2S

Rotational constants (GHz): 0.790, 0.172, 0.171

44
CS[C@]1(NC[C@@H]2CCNCCCO2)CCCOC1
H 1.050 -0.879 -1.280
O 0.114 -0.782 1.924
H 3.005 -3.219 2.500
H -0.581 0.280 3.461
H -3.371 -1.102 -3.929
O -2.892 2.012 -2.772
H 0.119 3.391 -2.513
C -1.855 -0.649 -2.458
H -1.643 2.586 -1.296
H 0.941 2.385 -1.283
H -1.207 0.283 0.140
H 1.313 1.569 4.004
H 3.816 -1.549 3.588
C -2.756 -0.253 -3.625
H -4.236 1.265 -4.071
H 2.182 1.189 2.534
H -2.465 -1.076 -1.653
C 0.327 -0.875 -0.463
H 2.909 0.049 4.702
C -1.121 0.563 -1.865
C 2.217 -0.380 3.978
S 0.144 1.043 -3.094
C -2.142 1.681 -1.633
C 1.064 -0.870 0.862
H -4.343 0.590 -2.434
H 1.451 -2.640 3.087
C 0.787 2.548 -2.347
H 1.721 -0.001 0.890
H -1.140 -1.415 -2.761
H 1.291 -2.999 0.733
C 0.151 0.428 2.666
H 1.742 2.752 -2.825
C 1.885 -2.136 1.048
H 1.486 -0.978 4.542
C 1.502 0.773 3.279
H -2.818 1.344 -0.829
H -0.264 -1.797 -0.529
C -3.651 0.904 -3.228
H -0.185 1.265 2.044
N -0.489 0.326 -0.576
C 2.325 -2.366 2.488
H 2.759 -2.083 0.396
N 3.013 -1.218 3.079
H -2.150 0.045 -4.481